Heats of reaction, calculated (gas phase, 298.15 K, ±0.7 kcal/mol)

reaction	type	reaction enthalpy (kcal/mol)
COC1CCCC1NC(C)=O + chlorine, ClCl → COC1CC(Cl)CC1NC(C)=O + hydrogen chloride, Cl	chlorination of a saturated carbon	-30.3
COC(O)(C#N)COC(C)=O + chlorine, ClCl → COC(O)(C#N)C(Cl)OC(C)=O + hydrogen chloride, Cl	chlorination of a saturated carbon	-25.6
NC(=O)c1cc2ccc(C3CC3)cc2o1 + water, O → ammonia, N + O=C(O)c1cc2ccc(C3CC3)cc2o1	hydrolysis of the C(=O)-N bond	3.9
C#CCOC(=O)c1nc(N(C)C)c[nH]1 + hydrogen, [H][H] → C=CCOC(=O)c1nc(N(C)C)c[nH]1	hydrogenation of the C#C bond to C=C	-43.7
C=Cc1cc(S)cc(S(C)(=O)=O)c1 + hydrogen bromide, Br → CS(=O)(=O)c1cc(S)cc(CCBr)c1	addition of hydrogen bromide to the C=C bond	-15.2
CP(C)c1cccc(Cl)c1 + chlorine, ClCl → CP(CCl)c1cccc(Cl)c1 + hydrogen chloride, Cl	chlorination of a saturated carbon	-26.8